**Vibrations, computed (isolated molecules, harmonic)**

N#C[C@H]1CC[C@H]([N+](=O)[O-])C1, C6H8N2O2:

Frequencies (harmonic, cm-1): 36, 47, 130, 173, 242, 285, 324, 408, 500, 555, 603, 633, 726, 752, 816, 864, 876, 928, 955, 967, 1010, 1057, 1091, 1100, 1190, 1216, 1220, 1282, 1306, 1320, 1339, 1356, 1368, 1372, 1409, 1480, 1496, 1509, 1609, 2290, 3067, 3083, 3086, 3110, 3130, 3144, 3149, 3152
Zero-point energy: 375 kJ/mol
Entropy at 298.15 K (vibrations below 60 cm^-1 counted as 60): 393.1 J/(mol K)
Rotational constants (GHz): 3.518, 0.814, 0.779

N#C[C@H]1CC[C@@H]([N+](=O)[O-])C1, C6H8N2O2:

Frequencies (harmonic, cm-1): 18, 44, 136, 155, 257, 295, 307, 399, 493, 524, 529, 656, 684, 749, 824, 864, 896, 954, 973, 989, 1019, 1054, 1098, 1106, 1193, 1230, 1248, 1294, 1308, 1330, 1342, 1352, 1362, 1393, 1411, 1487, 1487, 1507, 1616, 2296, 3055, 3067, 3080, 3087, 3132, 3140, 3143, 3158
Zero-point energy: 375 kJ/mol
Entropy at 298.15 K (vibrations below 60 cm^-1 counted as 60): 395.0 J/(mol K)
Rotational constants (GHz): 2.980, 0.795, 0.745

CP(C)[C@H]1SCCC[C@H]2CCCC[C@@H]21, C12H23PS:

Frequencies (harmonic, cm-1): 47, 71, 91, 114, 153, 161, 178, 187, 210, 228, 235, 265, 280, 280, 322, 343, 347, 378, 444, 463, 474, 517, 547, 677, 691, 724, 731, 763, 784, 810, 828, 851, 866, 867, 879, 917, 926, 935, 962, 967, 984, 1011, 1044, 1071, 1087, 1092, 1112, 1114, 1129, 1141, 1166, 1174, 1211, 1224, 1250, 1259, 1291, 1297, 1311, 1312, 1326, 1328, 1337, 1349, 1371, 1375, 1378, 1390, 1392, 1394, 1404, 1461, 1469, 1475, 1478, 1479, 1484, 1485, 1491, 1494, 1505, 1506, 2963, 2997, 3008, 3013, 3018, 3021, 3024, 3026, 3028, 3029, 3034, 3045, 3060, 3066, 3071, 3072, 3076, 3084, 3096, 3115, 3116, 3118, 3126
Zero-point energy: 870 kJ/mol
Entropy at 298.15 K (vibrations below 60 cm^-1 counted as 60): 515.5 J/(mol K)
Rotational constants (GHz): 0.699, 0.467, 0.316

O=C(O)CS(=O)(=O)O, C2H4O5S:

Frequencies (harmonic, cm-1): 54, 114, 189, 296, 316, 360, 464, 479, 525, 570, 596, 662, 698, 807, 890, 909, 935, 1151, 1198, 1227, 1260, 1294, 1412, 1449, 1456, 1795, 3090, 3161, 3578, 3755
Zero-point energy: 207 kJ/mol
Entropy at 298.15 K (vibrations below 60 cm^-1 counted as 60): 366.3 J/(mol K)
Rotational constants (GHz): 3.682, 1.257, 1.159

CP(C)C/C(O)=C/C(=O)O, C6H11O3P:

Frequencies (harmonic, cm-1): 30, 70, 94, 145, 186, 197, 225, 235, 256, 260, 312, 385, 422, 524, 587, 615, 684, 718, 728, 754, 762, 779, 817, 839, 893, 919, 926, 956, 971, 1004, 1154, 1172, 1211, 1238, 1319, 1335, 1348, 1430, 1456, 1462, 1468, 1478, 1479, 1488, 1673, 1723, 3029, 3036, 3066, 3120, 3122, 3123, 3125, 3134, 3244, 3347, 3776
Zero-point energy: 442 kJ/mol
Entropy at 298.15 K (vibrations below 60 cm^-1 counted as 60): 443.2 J/(mol K)
Rotational constants (GHz): 2.042, 0.627, 0.566

CN[C@]1(C(=O)c2cnc[nH]2)OC[C@H](C(=O)O)[C@H]1COC(N)=O, C12H16N4O6:

Frequencies (harmonic, cm-1): 36, 42, 64, 72, 80, 88, 116, 119, 141, 153, 167, 180, 191, 214, 216, 219, 250, 284, 289, 294, 363, 368, 388, 416, 465, 488, 542, 555, 580, 591, 621, 639, 653, 662, 682, 700, 715, 735, 742, 790, 801, 841, 850, 852, 886, 896, 915, 937, 961, 993, 1010, 1021, 1051, 1061, 1076, 1095, 1115, 1121, 1125, 1152, 1156, 1162, 1175, 1198, 1209, 1229, 1252, 1259, 1286, 1316, 1331, 1344, 1356, 1368, 1378, 1387, 1408, 1429, 1438, 1447, 1460, 1481, 1499, 1503, 1511, 1532, 1535, 1576, 1623, 1729, 1762, 1822, 3024, 3039, 3055, 3083, 3090, 3108, 3129, 3143, 3151, 3262, 3266, 3487, 3543, 3596, 3631, 3751
Zero-point energy: 791 kJ/mol
Entropy at 298.15 K (vibrations below 60 cm^-1 counted as 60): 612.7 J/(mol K)
Rotational constants (GHz): 0.382, 0.288, 0.213